**Calculated reaction energies (gas phase, 298.15 K, from a machine-learned potential, ±0.03 eV)**

reaction,heat of reaction (eV),ΔG (eV),log10 K
COCC=C=CC1CCC1 + water (O) ⇌ COCC=C(O)CC1CCC1,-1.248,-0.720,12.2
COCC=C=CC1CCC1 + hydrogen ([H][H]) ⇌ COCCC=CC1CCC1,-1.735,-1.354,22.9